Calculated vibrations (isolated molecules, harmonic)

**CC(=O)c1cnc2cc3c(cc2c1C)OCN3, C13H12N2O2**

Frequencies (harmonic, cm-1): 44, 60, 102, 114, 125, 161, 175, 181, 218, 283, 290, 303, 361, 385, 406, 418, 478, 497, 525, 547, 569, 575, 605, 655, 690, 720, 735, 767, 794, 818, 852, 868, 877, 892, 947, 968, 1026, 1039, 1047, 1052, 1060, 1080, 1142, 1155, 1173, 1212, 1227, 1251, 1261, 1295, 1343, 1353, 1385, 1394, 1410, 1418, 1442, 1479, 1486, 1488, 1492, 1504, 1517, 1547, 1557, 1612, 1654, 1694, 1736, 2993, 3048, 3048, 3111, 3120, 3121, 3163, 3175, 3186, 3212, 3230, 3606
Zero-point energy: 143.7 kcal/mol
Entropy at 298.15 K (vibrations below 60 cm^-1 counted as 60): 496.7 J/(mol K)
Rotational constants (GHz): 1.382, 0.259, 0.220

**C[C@H](n1cnc(C=O)c1)[C@]12CCN[C@@H]1CN[C@@H]1NCCC[C@H]12, C16H25N5O**

Frequencies (harmonic, cm-1): 19, 44, 58, 79, 111, 124, 141, 152, 179, 204, 206, 226, 249, 261, 273, 291, 300, 315, 339, 373, 385, 426, 436, 468, 474, 491, 514, 536, 561, 585, 615, 660, 687, 710, 737, 758, 786, 791, 793, 827, 846, 851, 863, 871, 897, 906, 934, 946, 958, 976, 1004, 1014, 1020, 1024, 1040, 1055, 1067, 1079, 1079, 1100, 1108, 1118, 1143, 1146, 1160, 1173, 1176, 1184, 1196, 1204, 1213, 1228, 1240, 1248, 1257, 1270, 1304, 1306, 1312, 1318, 1326, 1329, 1335, 1352, 1360, 1375, 1380, 1390, 1396, 1403, 1408, 1413, 1419, 1423, 1438, 1449, 1457, 1464, 1483, 1489, 1494, 1501, 1502, 1507, 1516, 1529, 1538, 1540, 1576, 1742, 2916, 2945, 2968, 2998, 3007, 3023, 3028, 3031, 3047, 3058, 3062, 3074, 3076, 3080, 3085, 3090, 3098, 3119, 3131, 3163, 3245, 3295, 3476, 3532, 3538
Zero-point energy: 259.7 kcal/mol
Entropy at 298.15 K (vibrations below 60 cm^-1 counted as 60): 583.0 J/(mol K)
Rotational constants (GHz): 0.378, 0.247, 0.194

**CC(C)[C@H]1CCN[C@H](S(N)(=O)=O)[C@]2(NO)C[C@H](C(F)F)[C@@H]12, C12H23F2N3O3S**

Frequencies (harmonic, cm-1): 43, 55, 59, 66, 75, 94, 110, 129, 142, 154, 179, 194, 219, 231, 238, 244, 256, 261, 271, 281, 286, 299, 323, 348, 363, 376, 404, 417, 459, 478, 485, 525, 530, 554, 572, 588, 633, 651, 678, 709, 729, 781, 785, 835, 852, 873, 891, 911, 931, 936, 946, 964, 976, 995, 1010, 1027, 1042, 1062, 1068, 1084, 1093, 1118, 1134, 1142, 1147, 1164, 1182, 1189, 1197, 1213, 1220, 1230, 1240, 1256, 1279, 1291, 1305, 1322, 1333, 1345, 1354, 1367, 1372, 1377, 1389, 1395, 1400, 1408, 1410, 1413, 1423, 1430, 1446, 1486, 1494, 1496, 1505, 1505, 1514, 1518, 1521, 1526, 1592, 2990, 3006, 3013, 3029, 3033, 3041, 3075, 3082, 3083, 3089, 3096, 3099, 3105, 3108, 3110, 3112, 3139, 3175, 3470, 3531, 3561, 3645, 3839
Zero-point energy: 232.8 kcal/mol
Entropy at 298.15 K (vibrations below 60 cm^-1 counted as 60): 636.7 J/(mol K)
Rotational constants (GHz): 0.350, 0.251, 0.202

**CC(C)[C@H]1CCN[C@H](S(N)(=O)=O)[C@]2(NO)C[C@@H](C(F)F)[C@@H]12, C12H23F2N3O3S**

Frequencies (harmonic, cm-1): 18, 69, 75, 81, 88, 94, 102, 129, 137, 152, 171, 184, 188, 220, 242, 251, 260, 269, 274, 293, 298, 319, 331, 359, 375, 380, 394, 415, 439, 445, 481, 513, 534, 544, 574, 592, 637, 658, 687, 715, 772, 800, 814, 826, 853, 867, 886, 911, 920, 933, 942, 960, 970, 979, 992, 1016, 1040, 1075, 1080, 1085, 1089, 1112, 1134, 1136, 1144, 1172, 1177, 1188, 1195, 1213, 1217, 1222, 1260, 1270, 1294, 1304, 1309, 1320, 1326, 1336, 1347, 1353, 1368, 1381, 1388, 1394, 1401, 1404, 1411, 1422, 1423, 1449, 1465, 1487, 1492, 1498, 1503, 1506, 1517, 1523, 1527, 1535, 1592, 3006, 3018, 3023, 3031, 3045, 3064, 3065, 3072, 3081, 3085, 3092, 3094, 3098, 3104, 3120, 3123, 3157, 3162, 3482, 3531, 3550, 3644, 3838
Zero-point energy: 233.0 kcal/mol
Entropy at 298.15 K (vibrations below 60 cm^-1 counted as 60): 631.8 J/(mol K)
Rotational constants (GHz): 0.403, 0.243, 0.195

**CC(C)[C@H]1CCN[C@@H](S(N)(=O)=O)[C@]2(NO)C[C@H](C(F)F)[C@H]12, C12H23F2N3O3S**

Frequencies (harmonic, cm-1): 42, 51, 64, 74, 82, 98, 121, 139, 148, 182, 187, 196, 208, 228, 242, 248, 251, 271, 290, 303, 319, 322, 341, 352, 368, 394, 416, 422, 448, 471, 492, 505, 506, 542, 569, 589, 623, 657, 694, 772, 796, 812, 823, 841, 861, 878, 881, 906, 922, 929, 936, 973, 982, 1010, 1014, 1023, 1032, 1045, 1072, 1100, 1103, 1109, 1120, 1138, 1160, 1170, 1185, 1187, 1190, 1202, 1211, 1222, 1238, 1260, 1270, 1282, 1296, 1303, 1325, 1330, 1357, 1360, 1365, 1368, 1376, 1398, 1401, 1404, 1408, 1411, 1421, 1427, 1429, 1476, 1485, 1492, 1492, 1506, 1512, 1513, 1516, 1540, 1596, 3009, 3019, 3025, 3028, 3031, 3037, 3069, 3073, 3078, 3087, 3091, 3101, 3102, 3107, 3107, 3111, 3113, 3175, 3454, 3514, 3539, 3631, 3834
Zero-point energy: 232.9 kcal/mol
Entropy at 298.15 K (vibrations below 60 cm^-1 counted as 60): 627.1 J/(mol K)
Rotational constants (GHz): 0.402, 0.238, 0.196

**CC(C)[C@H]1COC(=O)[C@H]1C, C8H14O2**

Frequencies (harmonic, cm-1): 83, 108, 159, 180, 228, 242, 251, 264, 271, 316, 384, 406, 459, 545, 651, 689, 734, 809, 832, 895, 934, 969, 978, 989, 1027, 1058, 1066, 1105, 1128, 1178, 1193, 1209, 1216, 1251, 1289, 1309, 1336, 1355, 1365, 1390, 1408, 1414, 1423, 1426, 1494, 1500, 1507, 1509, 1515, 1518, 1532, 1847, 3013, 3028, 3029, 3034, 3041, 3045, 3101, 3102, 3106, 3113, 3116, 3122, 3134, 3135
Zero-point energy: 133.0 kcal/mol
Entropy at 298.15 K (vibrations below 60 cm^-1 counted as 60): 411.9 J/(mol K)
Rotational constants (GHz): 2.418, 0.921, 0.757